**Calculated conformers of CC[C@H]1CC[C@](OC(=O)[C@@H]2C[C@H](C(=O)OC)CCO2)(N(C)C)CC1 (isolated molecules, atoms numbered as in the SMILES, hydrogens last, ±0.1 kcal/mol)**

| conformer | shape | ΔE (kcal/mol) |
| --- | --- | --- |
| 1 | C1-C2-C3-C4 173°; C5-C6-O7-C8 61°; C6-O7-C8-O9 -1°; O7-C8-C10-C11 102°; C11-C12-C13-O14 -20° | 0.00 |
| 2 | C1-C2-C3-C4 173°; C5-C6-O7-C8 59°; C6-O7-C8-O9 3°; O7-C8-C10-C11 -139°; C11-C12-C13-O14 131° | 1.31 |
| 3 | C1-C2-C3-C4 60°; C5-C6-O7-C8 56°; C6-O7-C8-O9 -2°; O7-C8-C10-C11 -62°; C11-C12-C13-O14 127° | 1.34 |
| 4 | C1-C2-C3-C4 173°; C5-C6-O7-C8 166°; C6-O7-C8-O9 -1°; O7-C8-C10-C11 89°; C11-C12-C13-O14 132° | 2.16 |
| 5 | C1-C2-C3-C4 61°; C5-C6-O7-C8 62°; C6-O7-C8-O9 -4°; O7-C8-C10-C11 -80°; C11-C12-C13-O14 -23° | 2.18 |